**Calculated conformers of Cc1cccc(C(F)(F)NN)c1 (gas phase, atoms numbered as in the SMILES, hydrogens last, ±0.004 eV)**

conformer: shape, ΔE (eV)
- 1: C5-C6-C7-F8 -134°; C6-C7-N10-N11 -171°; C7-N10-N11-H20 35°, 0.000
- 2: C5-C6-C7-F8 -48°; C6-C7-N10-N11 171°; C7-N10-N11-H20 -34°, 0.002
- 3: C5-C6-C7-F8 6°; C6-C7-N10-N11 -64°; C7-N10-N11-H20 154°, 0.092
- 4: C5-C6-C7-F8 -176°; C6-C7-N10-N11 -64°; C7-N10-N11-H20 154°, 0.094
- 5: C5-C6-C7-F8 142°; C6-C7-N10-N11 52°; C7-N10-N11-H20 -37°, 0.133